## Computed conformers (isolated molecules, atoms numbered as in the SMILES, hydrogens last, ±0.4 kJ/mol)

### C[C@@H](CC(N)(F)F)c1cc(C(=O)O)ccc1C(C)(C)C

conformer: shape | relative energy (kJ/mol)
1: C1-C2-C3-C4 -66°; C2-C3-C4-N5 -53°; C3-C4-N5-H27 -60°; C1-C2-C8-C9 -63°; C9-C10-C11-O12 -1° | 0.00
2: C1-C2-C3-C4 -64°; C2-C3-C4-N5 -166°; C3-C4-N5-H27 61°; C1-C2-C8-C9 -59°; C9-C10-C11-O12 -180° | 0.51
3: C1-C2-C3-C4 -163°; C2-C3-C4-N5 -175°; C3-C4-N5-H27 -57°; C1-C2-C8-C9 -70°; C9-C10-C11-O12 1° | 3.47
4: C1-C2-C3-C4 -160°; C2-C3-C4-N5 -57°; C3-C4-N5-H27 -168°; C1-C2-C8-C9 -66°; C9-C10-C11-O12 -1° | 10.38
5: C1-C2-C3-C4 -70°; C2-C3-C4-N5 -172°; C3-C4-N5-H27 -64°; C1-C2-C8-C9 -61°; C9-C10-C11-O12 -2° | 12.16

### C[C@@H](CC(N)=O)[C@H]1CC[C@@H](NC(=O)Nc2ncsn2)CC1

1: C1-C2-C3-C4 74°; C2-C3-C4-N5 -87°; C3-C4-N5-H28 -8°; C1-C2-C7-C8 -40°; C9-C10-N11-C12 -79°; C2 on C7 equatorial; N11 on C10 axial; hydrogen bond N11-H···N19 1.95 Å | 0.00
2: C1-C2-C3-C4 -66°; C2-C3-C4-N5 132°; C3-C4-N5-H28 0°; C1-C2-C7-C8 156°; C9-C10-N11-C12 -158°; C2 on C7 axial; N11 on C10 equatorial; hydrogen bond N11-H···N19 1.97 Å | 9.75
3: C1-C2-C3-C4 -65°; C2-C3-C4-N5 145°; C3-C4-N5-H28 5°; C1-C2-C7-C8 -53°; C9-C10-N11-C12 -161°; hydrogen bond N11-H···N19 1.97 Å | 15.78
4: C1-C2-C3-C4 -56°; C2-C3-C4-N5 -67°; C3-C4-N5-H28 -14°; C1-C2-C7-C8 60°; C9-C10-N11-C12 -159°; hydrogen bond N11-H···N19 1.98 Å | 17.74
5: C1-C2-C3-C4 -61°; C2-C3-C4-N5 142°; C3-C4-N5-H28 7°; C1-C2-C7-C8 70°; C9-C10-N11-C12 69°; hydrogen bond N11-H···N19 1.97 Å | 21.68

### C[C@@H](CC(N)=O)[C@H]1CC[C@H](NC(=O)Nc2ncsn2)CC1

1: C1-C2-C3-C4 75°; C2-C3-C4-N5 152°; C3-C4-N5-H28 172°; C1-C2-C7-C8 62°; C9-C10-N11-C12 159°; C2 on C7 equatorial; N11 on C10 equatorial; hydrogen bond N11-H···N19 1.98 Å | 0.00
2: C1-C2-C3-C4 177°; C2-C3-C4-N5 74°; C3-C4-N5-H28 178°; C1-C2-C7-C8 -63°; C9-C10-N11-C12 157°; C2 on C7 equatorial; N11 on C10 equatorial; hydrogen bond N11-H···N16 1.98 Å | 1.56
3: C1-C2-C3-C4 -157°; C2-C3-C4-N5 49°; C3-C4-N5-H28 4°; C1-C2-C7-C8 62°; C9-C10-N11-C12 76°; C2 on C7 equatorial; N11 on C10 equatorial; hydrogen bond N11-H···N16 1.98 Å | 9.26
4: C1-C2-C3-C4 65°; C2-C3-C4-N5 122°; C3-C4-N5-H28 6°; C1-C2-C7-C8 174°; C9-C10-N11-C12 158°; C2 on C7 equatorial; N11 on C10 equatorial; hydrogen bond N11-H···N16 1.98 Å | 11.17
5: C1-C2-C3-C4 74°; C2-C3-C4-N5 156°; C3-C4-N5-H28 171°; C1-C2-C7-C8 66°; C9-C10-N11-C12 -63°; C2 on C7 equatorial; N11 on C10 equatorial; hydrogen bond N11-H···N16 1.96 Å | 14.43

### C[C@@H](CC(N)=O)c1cc(Cl)c(C#N)c(Nc2nnns2)c1

1: C1-C2-C3-C4 -67°; C2-C3-C4-N5 143°; C3-C4-N5-H28 175°; C1-C2-C7-C8 111°; C11-C14-N15-C16 176° | 0.00
2: C1-C2-C3-C4 -171°; C2-C3-C4-N5 -140°; C3-C4-N5-H28 2°; C1-C2-C7-C8 135°; C11-C14-N15-C16 157° | 4.09
3: C1-C2-C3-C4 -66°; C2-C3-C4-N5 154°; C3-C4-N5-H28 7°; C1-C2-C7-C8 -51°; C11-C14-N15-C16 -177° | 4.81
4: C1-C2-C3-C4 71°; C2-C3-C4-N5 120°; C3-C4-N5-H28 0°; C1-C2-C7-C8 138°; C11-C14-N15-C16 164° | 4.99
5: C1-C2-C3-C4 -71°; C2-C3-C4-N5 152°; C3-C4-N5-H28 5°; C1-C2-C7-C8 -85°; C11-C14-N15-C16 177° | 5.94

### C[C@@H](CC(N)=O)c1nc(CCN)no1

1: C1-C2-C3-C4 48°; C2-C3-C4-N5 78°; C3-C4-N5-H21 -3°; C1-C2-C7-N8 -146°; N8-C9-C10-C11 81°; hydrogen bond N5-H···N8 2.25 Å | 0.00
2: C1-C2-C3-C4 -171°; C2-C3-C4-N5 -141°; C3-C4-N5-H21 175°; C1-C2-C7-N8 -122°; N8-C9-C10-C11 -65° | 0.67
3: C1-C2-C3-C4 -171°; C2-C3-C4-N5 -122°; C3-C4-N5-H21 173°; C1-C2-C7-N8 -96°; N8-C9-C10-C11 -47°; hydrogen bond N12-H···N8 2.20 Å | 2.94
4: C1-C2-C3-C4 42°; C2-C3-C4-N5 81°; C3-C4-N5-H21 -174°; C1-C2-C7-N8 -115°; N8-C9-C10-C11 63°; hydrogen bond N5-H···N8 2.10 Å | 4.48
5: C1-C2-C3-C4 -69°; C2-C3-C4-N5 157°; C3-C4-N5-H21 5°; C1-C2-C7-N8 -115°; N8-C9-C10-C11 62° | 5.29

### C[C@@H](C[C@@H](N)CN)/C(=N/O)c1ccc(C(N)=O)nc1

1: C1-C2-C3-C4 -150°; C2-C3-C4-N5 77°; C3-C4-N5-H27 -172°; C3-C4-C6-N7 69°; C4-C6-N7-H31 -171° | 0.00
2: C1-C2-C3-C4 -158°; C2-C3-C4-N5 176°; C3-C4-N5-H27 -61°; C3-C4-C6-N7 -63°; C4-C6-N7-H31 -66° | 0.62
3: C1-C2-C3-C4 -151°; C2-C3-C4-N5 167°; C3-C4-N5-H27 -62°; C3-C4-C6-N7 176°; C4-C6-N7-H31 43° | 1.51
4: C1-C2-C3-C4 -61°; C2-C3-C4-N5 101°; C3-C4-N5-H27 -171°; C3-C4-C6-N7 68°; C4-C6-N7-H31 -77° | 4.14
5: C1-C2-C3-C4 44°; C2-C3-C4-N5 50°; C3-C4-N5-H27 172°; C3-C4-C6-N7 62°; C4-C6-N7-H31 -63° | 5.79